Relaxed molecules: calculated positions (Å); atoms in the order of the SMILES, hydrogens last

## N#C[C@@H](N)C(=O)NCS

Bonds of each atom but hydrogen, with their lengths:
N1: C2 1.157
C2: N1 1.157, C3 1.473
C3: C2 1.473, N4 1.455, C5 1.536, H10 1.091
N4: C3 1.455, H11 1.010, H12 1.011
C5: C3 1.536, O6 1.216, N7 1.348
O6: C5 1.216
N7: C5 1.348, C8 1.438, H13 1.009
C8: N7 1.438, S9 1.819, H14 1.084, H15 1.087
S9: C8 1.819, H16 1.338

Angles: N1–C2–C3 175°, C2–C3–N4 114°, C2–C3–C5 109°, N4–C3–C5 113°, C3–C5–O6 121°, C3–C5–N7 115°, O6–C5–N7 124°, C5–N7–C8 119°, N7–C8–S9 115°

| atom | x (Å) | y (Å) | z (Å) |
| --- | --- | --- | --- |
| N1 | -2.042 | -3.069 | 0.362 |
| C2 | -1.541 | -2.125 | -0.082 |
| C3 | -1.016 | -0.869 | -0.645 |
| N4 | -2.000 | 0.202 | -0.700 |
| C5 | 0.256 | -0.466 | 0.116 |
| O6 | 1.089 | -1.295 | 0.427 |
| N7 | 0.368 | 0.855 | 0.361 |
| C8 | 1.599 | 1.373 | 0.895 |
| S9 | 2.963 | 1.468 | -0.304 |
| H10 | -0.680 | -1.079 | -1.662 |
| H11 | -2.658 | 0.035 | -1.448 |
| H12 | -2.529 | 0.238 | 0.161 |
| H13 | -0.300 | 1.460 | -0.092 |
| H14 | 1.909 | 0.745 | 1.723 |
| H15 | 1.435 | 2.386 | 1.252 |
| H16 | 3.148 | 0.144 | -0.365 |

## C=C(Cl)/C=C/c1ccc(C)cc1

Bonds of each atom but hydrogen, with their lengths:
C1: C2 1.337, H13 1.078, H14 1.082
C2: C1 1.337, Cl3 1.738, C4 1.452
Cl3: C2 1.738
C4: C2 1.452, C5 1.343, H15 1.082
C5: C4 1.343, C6 1.462, H16 1.083
C6: C5 1.462, C7 1.399, C12 1.398
C7: C6 1.399, C8 1.387, H17 1.081
C8: C7 1.387, C9 1.395, H18 1.082
C9: C8 1.395, C10 1.502, C11 1.394
C10: C9 1.502, H19 1.089, H20 1.089, H21 1.090
C11: C9 1.394, C12 1.388, H22 1.083
C12: C6 1.398, C11 1.388, H23 1.081

Angles: C1–C2–Cl3 119°, C1–C2–C4 124°, Cl3–C2–C4 117°, C2–C4–C5 126°, C4–C5–C6 126°, C5–C6–C7 124°, C5–C6–C12 119°, C7–C6–C12 118°, C6–C7–C8 121°, C7–C8–C9 121°, C8–C9–C10 121°, C8–C9–C11 118°, C10–C9–C11 121°, C9–C11–C12 121°, C6–C12–C11 121°

| atom | x (Å) | y (Å) | z (Å) |
| --- | --- | --- | --- |
| C1 | 4.616 | 1.564 | -0.722 |
| C2 | 3.777 | 0.526 | -0.801 |
| Cl3 | 4.382 | -0.996 | -1.382 |
| C4 | 2.376 | 0.591 | -0.427 |
| C5 | 1.500 | -0.424 | -0.500 |
| C6 | 0.087 | -0.372 | -0.127 |
| C7 | -0.536 | 0.772 | 0.382 |
| C8 | -1.883 | 0.759 | 0.714 |
| C9 | -2.659 | -0.389 | 0.551 |
| C10 | -4.113 | -0.406 | 0.929 |
| C11 | -2.040 | -1.530 | 0.043 |
| C12 | -0.692 | -1.522 | -0.289 |
| H13 | 5.652 | 1.481 | -1.007 |
| H14 | 4.247 | 2.514 | -0.360 |
| H15 | 2.066 | 1.564 | -0.068 |
| H16 | 1.853 | -1.379 | -0.869 |
| H17 | 0.029 | 1.683 | 0.522 |
| H18 | -2.342 | 1.658 | 1.104 |
| H19 | -4.491 | 0.604 | 1.078 |
| H20 | -4.713 | -0.884 | 0.156 |
| H21 | -4.266 | -0.961 | 1.855 |
| H22 | -2.619 | -2.434 | -0.097 |
| H23 | -0.231 | -2.417 | -0.684 |

## C=C(C)/C=C(/O)Cc1ccncc1

Bonds of each atom but hydrogen, with their lengths:
C1: C2 1.339, H14 1.082, H15 1.080
C2: C1 1.339, C3 1.503, C4 1.468
C3: C2 1.503, H16 1.092, H17 1.087, H18 1.091
C4: C2 1.468, C5 1.341, H19 1.088
C5: C4 1.341, O6 1.371, C7 1.496
O6: C5 1.371, H20 0.960
C7: C5 1.496, C8 1.509, H21 1.087, H22 1.093
C8: C7 1.509, C9 1.393, C13 1.392
C9: C8 1.393, C10 1.389, H23 1.081
C10: C9 1.389, N11 1.337, H24 1.082
N11: C10 1.337, C12 1.334
C12: N11 1.334, C13 1.390, H25 1.082
C13: C8 1.392, C12 1.390, H26 1.082

Angles: C1–C2–C3 122°, C1–C2–C4 123°, C3–C2–C4 115°, C2–C4–C5 127°, C4–C5–O6 122°, C4–C5–C7 127°, O6–C5–C7 111°, C5–C7–C8 115°, C7–C8–C9 122°, C7–C8–C13 121°, C9–C8–C13 117°, C8–C9–C10 119°, C9–C10–N11 124°, C10–N11–C12 116°, N11–C12–C13 124°, C8–C13–C12 119°

| atom | x (Å) | y (Å) | z (Å) |
| --- | --- | --- | --- |
| C1 | 0.887 | -0.284 | -2.004 |
| C2 | 1.945 | -0.516 | -1.217 |
| C3 | 3.347 | -0.507 | -1.759 |
| C4 | 1.826 | -0.827 | 0.213 |
| C5 | 1.039 | -0.211 | 1.107 |
| O6 | 0.997 | -0.589 | 2.424 |
| C7 | 0.161 | 0.976 | 0.868 |
| C8 | -1.307 | 0.653 | 0.730 |
| C9 | -1.990 | -0.121 | 1.666 |
| C10 | -3.345 | -0.366 | 1.481 |
| N11 | -4.058 | 0.101 | 0.451 |
| C12 | -3.398 | 0.846 | -0.437 |
| C13 | -2.044 | 1.145 | -0.343 |
| H14 | 1.019 | -0.044 | -3.051 |
| H15 | -0.123 | -0.358 | -1.630 |
| H16 | 3.832 | -1.468 | -1.575 |
| H17 | 3.354 | -0.319 | -2.830 |
| H18 | 3.950 | 0.255 | -1.263 |
| H19 | 2.483 | -1.610 | 0.587 |
| H20 | 1.545 | -1.369 | 2.540 |
| H21 | 0.500 | 1.492 | -0.027 |
| H22 | 0.294 | 1.647 | 1.721 |
| H23 | -1.477 | -0.529 | 2.525 |
| H24 | -3.888 | -0.969 | 2.197 |
| H25 | -3.980 | 1.223 | -1.268 |
| H26 | -1.569 | 1.750 | -1.104 |

## C=C/C=C/[C@@H](C=O)B(O)O

Bonds of each atom but hydrogen, with their lengths:
C1: C2 1.338, H11 1.083, H12 1.079
C2: C1 1.338, C3 1.454, H13 1.084
C3: C2 1.454, C4 1.341, H14 1.087
C4: C3 1.341, C5 1.495, H15 1.084
C5: C4 1.495, C6 1.506, B8 1.599, H16 1.098
C6: C5 1.506, O7 1.208, H17 1.102
O7: C6 1.208
B8: C5 1.599, O9 1.356, O10 1.359
O9: B8 1.356, H18 0.962
O10: B8 1.359, H19 0.960

Angles: C1–C2–C3 124°, C2–C3–C4 123°, C3–C4–C5 124°, C4–C5–C6 113°, C4–C5–B8 113°, C6–C5–B8 109°, C5–C6–O7 124°, C5–B8–O9 122°, C5–B8–O10 118°, O9–B8–O10 120°

| atom | x (Å) | y (Å) | z (Å) |
| --- | --- | --- | --- |
| C1 | 2.363 | 0.713 | -2.753 |
| C2 | 1.132 | 0.489 | -2.278 |
| C3 | 0.795 | 0.529 | -0.864 |
| C4 | -0.441 | 0.309 | -0.393 |
| C5 | -0.801 | 0.300 | 1.058 |
| C6 | -2.227 | 0.707 | 1.320 |
| O7 | -3.069 | 0.821 | 0.462 |
| B8 | -0.517 | -1.110 | 1.756 |
| O9 | 0.274 | -2.052 | 1.185 |
| O10 | -1.071 | -1.342 | 2.975 |
| H11 | 3.186 | 0.940 | -2.087 |
| H12 | 2.574 | 0.673 | -3.810 |
| H13 | 0.323 | 0.264 | -2.963 |
| H14 | 1.602 | 0.766 | -0.175 |
| H15 | -1.248 | 0.095 | -1.084 |
| H16 | -0.168 | 0.998 | 1.621 |
| H17 | -2.475 | 0.878 | 2.380 |
| H18 | 0.595 | -1.774 | 0.322 |
| H19 | -0.831 | -2.204 | 3.324 |

## O=C(O)NS

Bonds of each atom but hydrogen, with their lengths:
O1: C2 1.207
C2: O1 1.207, O3 1.343, N4 1.368
O3: C2 1.343, H6 0.964
N4: C2 1.368, S5 1.683, H7 1.004
S5: N4 1.683, H8 1.343

Angles: O1–C2–O3 124°, O1–C2–N4 123°, O3–C2–N4 113°, C2–N4–S5 127°

| atom | x (Å) | y (Å) | z (Å) |
| --- | --- | --- | --- |
| O1 | 1.330 | 1.410 | 0.270 |
| C2 | 0.360 | 0.704 | 0.142 |
| O3 | -0.833 | 0.949 | 0.708 |
| N4 | 0.365 | -0.447 | -0.598 |
| S5 | -0.937 | -1.472 | -0.890 |
| H6 | -0.718 | 1.777 | 1.188 |
| H7 | 1.256 | -0.661 | -1.009 |
| H8 | -0.824 | -2.262 | 0.190 |

## C[S@](=O)/C=N\OC(=O)C[S@@](C)=O

Bonds of each atom but hydrogen, with their lengths:
C1: S2 1.802, H13 1.088, H14 1.087, H15 1.088
S2: C1 1.802, O3 1.477, C4 1.805
O3: S2 1.477
C4: S2 1.805, N5 1.270, H16 1.084
N5: C4 1.270, O6 1.421
O6: N5 1.421, C7 1.363
C7: O6 1.363, O8 1.198, C9 1.501
O8: C7 1.198
C9: C7 1.501, S10 1.834, H17 1.086, H18 1.084
S10: C9 1.834, C11 1.793, O12 1.482
C11: S10 1.793, H19 1.087, H20 1.087, H21 1.089
O12: S10 1.482

Angles: C1–S2–O3 108°, C1–S2–C4 94°, O3–S2–C4 105°, S2–C4–N5 128°, C4–N5–O6 109°, N5–O6–C7 115°, O6–C7–O8 118°, O6–C7–C9 118°, O8–C7–C9 124°, C7–C9–S10 109°, C9–S10–C11 97°, C9–S10–O12 107°, C11–S10–O12 106°

| atom | x (Å) | y (Å) | z (Å) |
| --- | --- | --- | --- |
| C1 | 0.532 | 2.048 | 1.810 |
| S2 | -0.739 | 1.295 | 2.842 |
| O3 | -0.346 | 1.491 | 4.252 |
| C4 | -0.223 | -0.391 | 2.456 |
| N5 | -0.507 | -1.071 | 1.422 |
| O6 | -1.319 | -0.289 | 0.557 |
| C7 | -1.359 | -0.724 | -0.734 |
| O8 | -2.110 | -0.169 | -1.485 |
| C9 | -0.396 | -1.796 | -1.154 |
| S10 | 1.187 | -1.009 | -1.642 |
| C11 | 0.597 | -0.211 | -3.135 |
| O12 | 1.450 | 0.073 | -0.664 |
| H13 | 0.374 | 3.122 | 1.876 |
| H14 | 1.501 | 1.779 | 2.223 |
| H15 | 0.436 | 1.692 | 0.786 |
| H16 | 0.358 | -0.877 | 3.232 |
| H17 | -0.794 | -2.311 | -2.023 |
| H18 | -0.154 | -2.485 | -0.353 |
| H19 | 1.435 | 0.379 | -3.497 |
| H20 | -0.254 | 0.425 | -2.904 |
| H21 | 0.331 | -0.973 | -3.866 |